Bond dissociation enthalpy by substituent (calculated, gas phase, 298.15 K, ±0.02 eV)

{"substituent": "vinyl", "molecule": "C=CCOCC(=O)OC", "product": "C=C[CH]OCC(=O)OC + [H]", "bond_dissociation_enthalpy_ev": 3.551}
{"substituent": "4-cyanophenyl", "molecule": "COC(=O)COCc1ccc(C#N)cc1", "product": "COC(=O)CO[CH]c1ccc(C#N)cc1 + [H]", "bond_dissociation_enthalpy_ev": 3.620}
{"substituent": "ethynyl", "molecule": "C#CCOCC(=O)OC", "product": "C#C[CH]OCC(=O)OC + [H]", "bond_dissociation_enthalpy_ev": 3.650}
{"substituent": "formyl", "molecule": "COC(=O)COCC=O", "product": "COC(=O)CO[CH]C=O + [H]", "bond_dissociation_enthalpy_ev": 3.661}
{"substituent": "acetyl", "molecule": "COC(=O)COCC(C)=O", "product": "COC(=O)CO[CH]C(C)=O + [H]", "bond_dissociation_enthalpy_ev": 3.664}
{"substituent": "2-furyl", "molecule": "COC(=O)COCc1ccco1", "product": "COC(=O)CO[CH]c1ccco1 + [H]", "bond_dissociation_enthalpy_ev": 3.700}
{"substituent": "phenyl", "molecule": "COC(=O)COCc1ccccc1", "product": "COC(=O)CO[CH]c1ccccc1 + [H]", "bond_dissociation_enthalpy_ev": 3.719}
{"substituent": "methoxycarbonyl", "molecule": "COC(=O)COCC(=O)OC", "product": "COC(=O)[CH]OCC(=O)OC + [H]", "bond_dissociation_enthalpy_ev": 3.810}
{"substituent": "cyano", "molecule": "COC(=O)COCC#N", "product": "COC(=O)CO[CH]C#N + [H]", "bond_dissociation_enthalpy_ev": 3.825}
{"substituent": "carboxy", "molecule": "COC(=O)COCC(=O)O", "product": "COC(=O)CO[CH]C(=O)O + [H]", "bond_dissociation_enthalpy_ev": 3.835}
{"substituent": "carbamoyl", "molecule": "COC(=O)COCC(N)=O", "product": "COC(=O)CO[CH]C(N)=O + [H]", "bond_dissociation_enthalpy_ev": 3.941}
{"substituent": "nitro", "molecule": "COC(=O)COC[N+](=O)[O-]", "product": "COC(=O)CO[CH][N+](=O)[O-] + [H]", "bond_dissociation_enthalpy_ev": 4.064}
{"substituent": "methylthio", "molecule": "COC(=O)COCSC", "product": "COC(=O)CO[CH]SC + [H]", "bond_dissociation_enthalpy_ev": 4.074}
{"substituent": "cyclopropyl", "molecule": "COC(=O)COCC1CC1", "product": "COC(=O)CO[CH]C1CC1 + [H]", "bond_dissociation_enthalpy_ev": 4.095}
{"substituent": "amino", "molecule": "COC(=O)COCN", "product": "COC(=O)CO[CH]N + [H]", "bond_dissociation_enthalpy_ev": 4.124}
{"substituent": "dimethylamino", "molecule": "COC(=O)COCN(C)C", "product": "COC(=O)CO[CH]N(C)C + [H]", "bond_dissociation_enthalpy_ev": 4.124}
{"substituent": "hydroxy", "molecule": "COC(=O)COCO", "product": "COC(=O)CO[CH]O + [H]", "bond_dissociation_enthalpy_ev": 4.144}
{"substituent": "mercapto", "molecule": "COC(=O)COCS", "product": "COC(=O)CO[CH]S + [H]", "bond_dissociation_enthalpy_ev": 4.147}
{"substituent": "methyl", "molecule": "CCOCC(=O)OC", "product": "C[CH]OCC(=O)OC + [H]", "bond_dissociation_enthalpy_ev": 4.150}
{"substituent": "aminomethyl", "molecule": "COC(=O)COCCN", "product": "COC(=O)CO[CH]CN + [H]", "bond_dissociation_enthalpy_ev": 4.159}
{"substituent": "ethyl", "molecule": "CCCOCC(=O)OC", "product": "CC[CH]OCC(=O)OC + [H]", "bond_dissociation_enthalpy_ev": 4.169}
{"substituent": "isopropyl", "molecule": "COC(=O)COCC(C)C", "product": "COC(=O)CO[CH]C(C)C + [H]", "bond_dissociation_enthalpy_ev": 4.172}
{"substituent": "benzyl", "molecule": "COC(=O)COCCc1ccccc1", "product": "COC(=O)CO[CH]Cc1ccccc1 + [H]", "bond_dissociation_enthalpy_ev": 4.173}
{"substituent": "methylsulfonyl", "molecule": "COC(=O)COCS(C)(=O)=O", "product": "COC(=O)CO[CH]S(C)(=O)=O + [H]", "bond_dissociation_enthalpy_ev": 4.179}
{"substituent": "acetamido", "molecule": "COC(=O)COCNC(C)=O", "product": "COC(=O)CO[CH]NC(C)=O + [H]", "bond_dissociation_enthalpy_ev": 4.180}
{"substituent": "tert-butyl", "molecule": "COC(=O)COCC(C)(C)C", "product": "COC(=O)CO[CH]C(C)(C)C + [H]", "bond_dissociation_enthalpy_ev": 4.185}
{"substituent": "hydroxymethyl", "molecule": "COC(=O)COCCO", "product": "COC(=O)CO[CH]CO + [H]", "bond_dissociation_enthalpy_ev": 4.214}
{"substituent": "H", "molecule": "COCC(=O)OC", "product": "[CH2]OCC(=O)OC + [H]", "bond_dissociation_enthalpy_ev": 4.218}
{"substituent": "trifluoromethyl", "molecule": "COC(=O)COCC(F)(F)F", "product": "COC(=O)CO[CH]C(F)(F)F + [H]", "bond_dissociation_enthalpy_ev": 4.236}
{"substituent": "methoxy", "molecule": "COCOCC(=O)OC", "product": "CO[CH]OCC(=O)OC + [H]", "bond_dissociation_enthalpy_ev": 4.242}
{"substituent": "bromo", "molecule": "COC(=O)COCBr", "product": "COC(=O)CO[CH]Br + [H]", "bond_dissociation_enthalpy_ev": 4.262}
{"substituent": "chloro", "molecule": "COC(=O)COCCl", "product": "COC(=O)CO[CH]Cl + [H]", "bond_dissociation_enthalpy_ev": 4.262}
{"substituent": "phenoxy", "molecule": "COC(=O)COCOc1ccccc1", "product": "COC(=O)CO[CH]Oc1ccccc1 + [H]", "bond_dissociation_enthalpy_ev": 4.283}
{"substituent": "acetoxy", "molecule": "COC(=O)COCOC(C)=O", "product": "COC(=O)CO[CH]OC(C)=O + [H]", "bond_dissociation_enthalpy_ev": 4.342}
{"substituent": "fluoro", "molecule": "COC(=O)COCF", "product": "COC(=O)CO[CH]F + [H]", "bond_dissociation_enthalpy_ev": 4.358}

{"substituent": "cyclopropyl", "molecule": "FC(F)(F)N1CCC(C2CC2)CC1", "product": "FC(F)(F)N1[CH]CC(C2CC2)CC1 + [H]", "bond_dissociation_enthalpy_ev": 4.110}
{"substituent": "hydroxy", "molecule": "OC1CCN(C(F)(F)F)CC1", "product": "OC1C[CH]N(C(F)(F)F)CC1 + [H]", "bond_dissociation_enthalpy_ev": 4.118}
{"substituent": "carbamoyl", "molecule": "NC(=O)C1CCN(C(F)(F)F)CC1", "product": "NC(=O)C1C[CH]N(C(F)(F)F)CC1 + [H]", "bond_dissociation_enthalpy_ev": 4.120}
{"substituent": "aminomethyl", "molecule": "NCC1CCN(C(F)(F)F)CC1", "product": "NCC1C[CH]N(C(F)(F)F)CC1 + [H]", "bond_dissociation_enthalpy_ev": 4.123}
{"substituent": "isopropyl", "molecule": "CC(C)C1CCN(C(F)(F)F)CC1", "product": "CC(C)C1C[CH]N(C(F)(F)F)CC1 + [H]", "bond_dissociation_enthalpy_ev": 4.125}
{"substituent": "amino", "molecule": "NC1CCN(C(F)(F)F)CC1", "product": "NC1C[CH]N(C(F)(F)F)CC1 + [H]", "bond_dissociation_enthalpy_ev": 4.126}
{"substituent": "ethyl", "molecule": "CCC1CCN(C(F)(F)F)CC1", "product": "CCC1C[CH]N(C(F)(F)F)CC1 + [H]", "bond_dissociation_enthalpy_ev": 4.126}
{"substituent": "acetamido", "molecule": "CC(=O)NC1CCN(C(F)(F)F)CC1", "product": "CC(=O)NC1C[CH]N(C(F)(F)F)CC1 + [H]", "bond_dissociation_enthalpy_ev": 4.127}
{"substituent": "benzyl", "molecule": "FC(F)(F)N1CCC(Cc2ccccc2)CC1", "product": "FC(F)(F)N1[CH]CC(Cc2ccccc2)CC1 + [H]", "bond_dissociation_enthalpy_ev": 4.128}
{"substituent": "tert-butyl", "molecule": "CC(C)(C)C1CCN(C(F)(F)F)CC1", "product": "CC(C)(C)C1C[CH]N(C(F)(F)F)CC1 + [H]", "bond_dissociation_enthalpy_ev": 4.128}
{"substituent": "carboxy", "molecule": "O=C(O)C1CCN(C(F)(F)F)CC1", "product": "O=C(O)C1C[CH]N(C(F)(F)F)CC1 + [H]", "bond_dissociation_enthalpy_ev": 4.128}
{"substituent": "methylthio", "molecule": "CSC1CCN(C(F)(F)F)CC1", "product": "CSC1C[CH]N(C(F)(F)F)CC1 + [H]", "bond_dissociation_enthalpy_ev": 4.128}
{"substituent": "hydroxymethyl", "molecule": "OCC1CCN(C(F)(F)F)CC1", "product": "OCC1C[CH]N(C(F)(F)F)CC1 + [H]", "bond_dissociation_enthalpy_ev": 4.128}
{"substituent": "ethynyl", "molecule": "C#CC1CCN(C(F)(F)F)CC1", "product": "C#CC1C[CH]N(C(F)(F)F)CC1 + [H]", "bond_dissociation_enthalpy_ev": 4.129}
{"substituent": "methyl", "molecule": "CC1CCN(C(F)(F)F)CC1", "product": "CC1C[CH]N(C(F)(F)F)CC1 + [H]", "bond_dissociation_enthalpy_ev": 4.129}
{"substituent": "mercapto", "molecule": "FC(F)(F)N1CCC(S)CC1", "product": "FC(F)(F)N1[CH]CC(S)CC1 + [H]", "bond_dissociation_enthalpy_ev": 4.129}
{"substituent": "H", "molecule": "FC(F)(F)N1CCCCC1", "product": "FC(F)(F)N1[CH]CCCC1 + [H]", "bond_dissociation_enthalpy_ev": 4.130}
{"substituent": "vinyl", "molecule": "C=CC1CCN(C(F)(F)F)CC1", "product": "C=CC1C[CH]N(C(F)(F)F)CC1 + [H]", "bond_dissociation_enthalpy_ev": 4.130}
{"substituent": "bromo", "molecule": "FC(F)(F)N1CCC(Br)CC1", "product": "FC(F)(F)N1[CH]CC(Br)CC1 + [H]", "bond_dissociation_enthalpy_ev": 4.131}
{"substituent": "acetoxy", "molecule": "CC(=O)OC1CCN(C(F)(F)F)CC1", "product": "CC(=O)OC1C[CH]N(C(F)(F)F)CC1 + [H]", "bond_dissociation_enthalpy_ev": 4.132}
{"substituent": "phenyl", "molecule": "FC(F)(F)N1CCC(c2ccccc2)CC1", "product": "FC(F)(F)N1[CH]CC(c2ccccc2)CC1 + [H]", "bond_dissociation_enthalpy_ev": 4.132}
{"substituent": "chloro", "molecule": "FC(F)(F)N1CCC(Cl)CC1", "product": "FC(F)(F)N1[CH]CC(Cl)CC1 + [H]", "bond_dissociation_enthalpy_ev": 4.133}
{"substituent": "methoxycarbonyl", "molecule": "COC(=O)C1CCN(C(F)(F)F)CC1", "product": "COC(=O)C1C[CH]N(C(F)(F)F)CC1 + [H]", "bond_dissociation_enthalpy_ev": 4.134}
{"substituent": "methoxy", "molecule": "COC1CCN(C(F)(F)F)CC1", "product": "COC1C[CH]N(C(F)(F)F)CC1 + [H]", "bond_dissociation_enthalpy_ev": 4.134}
{"substituent": "acetyl", "molecule": "CC(=O)C1CCN(C(F)(F)F)CC1", "product": "CC(=O)C1C[CH]N(C(F)(F)F)CC1 + [H]", "bond_dissociation_enthalpy_ev": 4.136}
{"substituent": "cyano", "molecule": "N#CC1CCN(C(F)(F)F)CC1", "product": "N#CC1C[CH]N(C(F)(F)F)CC1 + [H]", "bond_dissociation_enthalpy_ev": 4.136}
{"substituent": "trifluoromethyl", "molecule": "FC(F)(F)C1CCN(C(F)(F)F)CC1", "product": "FC(F)(F)C1C[CH]N(C(F)(F)F)CC1 + [H]", "bond_dissociation_enthalpy_ev": 4.137}
{"substituent": "methylsulfonyl", "molecule": "CS(=O)(=O)C1CCN(C(F)(F)F)CC1", "product": "CS(=O)(=O)C1C[CH]N(C(F)(F)F)CC1 + [H]", "bond_dissociation_enthalpy_ev": 4.146}
{"substituent": "fluoro", "molecule": "FC1CCN(C(F)(F)F)CC1", "product": "FC1C[CH]N(C(F)(F)F)CC1 + [H]", "bond_dissociation_enthalpy_ev": 4.149}
{"substituent": "formyl", "molecule": "O=CC1CCN(C(F)(F)F)CC1", "product": "O=CC1C[CH]N(C(F)(F)F)CC1 + [H]", "bond_dissociation_enthalpy_ev": 4.162}
{"substituent": "nitro", "molecule": "O=[N+]([O-])C1CCN(C(F)(F)F)CC1", "product": "O=[N+]([O-])C1C[CH]N(C(F)(F)F)CC1 + [H]", "bond_dissociation_enthalpy_ev": 4.214}

{"substituent": "benzyl", "molecule": "CC(Br)CCCc1ccccc1", "product": "[CH3] + Br[CH]CCCc1ccccc1", "bond_dissociation_enthalpy_ev": 3.875}
{"substituent": "cyclopropyl", "molecule": "CC(Br)CCC1CC1", "product": "[CH3] + Br[CH]CCC1CC1", "bond_dissociation_enthalpy_ev": 3.879}
{"substituent": "isopropyl", "molecule": "CC(C)CCC(C)Br", "product": "CC(C)CC[CH]Br + [CH3]", "bond_dissociation_enthalpy_ev": 3.884}
{"substituent": "hydroxymethyl", "molecule": "CC(Br)CCCO", "product": "[CH3] + OCCC[CH]Br", "bond_dissociation_enthalpy_ev": 3.885}
{"substituent": "methyl", "molecule": "CCCC(C)Br", "product": "CCC[CH]Br + [CH3]", "bond_dissociation_enthalpy_ev": 3.886}
{"substituent": "ethyl", "molecule": "CCCCC(C)Br", "product": "CCCC[CH]Br + [CH3]", "bond_dissociation_enthalpy_ev": 3.887}
{"substituent": "amino", "molecule": "CC(Br)CCN", "product": "[CH3] + NCC[CH]Br", "bond_dissociation_enthalpy_ev": 3.889}
{"substituent": "tert-butyl", "molecule": "CC(Br)CCC(C)(C)C", "product": "[CH3] + CC(C)(C)CC[CH]Br", "bond_dissociation_enthalpy_ev": 3.889}
{"substituent": "aminomethyl", "molecule": "CC(Br)CCCN", "product": "[CH3] + NCCC[CH]Br", "bond_dissociation_enthalpy_ev": 3.892}
{"substituent": "H", "molecule": "CCC(C)Br", "product": "CC[CH]Br + [CH3]", "bond_dissociation_enthalpy_ev": 3.896}
{"substituent": "mercapto", "molecule": "CC(Br)CCS", "product": "[CH3] + SCC[CH]Br", "bond_dissociation_enthalpy_ev": 3.907}
{"substituent": "acetamido", "molecule": "CC(=O)NCCC(C)Br", "product": "CC(=O)NCC[CH]Br + [CH3]", "bond_dissociation_enthalpy_ev": 3.907}
{"substituent": "methylthio", "molecule": "CSCCC(C)Br", "product": "CSCC[CH]Br + [CH3]", "bond_dissociation_enthalpy_ev": 3.908}
{"substituent": "vinyl", "molecule": "C=CCCC(C)Br", "product": "C=CCC[CH]Br + [CH3]", "bond_dissociation_enthalpy_ev": 3.910}
{"substituent": "trifluoromethyl", "molecule": "CC(Br)CCC(F)(F)F", "product": "[CH3] + FC(F)(F)CC[CH]Br", "bond_dissociation_enthalpy_ev": 3.912}
{"substituent": "dimethylamino", "molecule": "CC(Br)CCN(C)C", "product": "[CH3] + CN(C)CC[CH]Br", "bond_dissociation_enthalpy_ev": 3.912}
{"substituent": "phenyl", "molecule": "CC(Br)CCc1ccccc1", "product": "[CH3] + Br[CH]CCc1ccccc1", "bond_dissociation_enthalpy_ev": 3.912}
{"substituent": "acetoxy", "molecule": "CC(=O)OCCC(C)Br", "product": "CC(=O)OCC[CH]Br + [CH3]", "bond_dissociation_enthalpy_ev": 3.913}
{"substituent": "fluoro", "molecule": "CC(Br)CCF", "product": "[CH3] + FCC[CH]Br", "bond_dissociation_enthalpy_ev": 3.913}
{"substituent": "formyl", "molecule": "CC(Br)CCC=O", "product": "[CH3] + O=CCC[CH]Br", "bond_dissociation_enthalpy_ev": 3.913}
{"substituent": "nitro", "molecule": "CC(Br)CC[N+](=O)[O-]", "product": "[CH3] + O=[N+]([O-])CC[CH]Br", "bond_dissociation_enthalpy_ev": 3.915}
{"substituent": "methoxycarbonyl", "molecule": "COC(=O)CCC(C)Br", "product": "COC(=O)CC[CH]Br + [CH3]", "bond_dissociation_enthalpy_ev": 3.917}
{"substituent": "carboxy", "molecule": "CC(Br)CCC(=O)O", "product": "[CH3] + O=C(O)CC[CH]Br", "bond_dissociation_enthalpy_ev": 3.917}
{"substituent": "acetyl", "molecule": "CC(=O)CCC(C)Br", "product": "CC(=O)CC[CH]Br + [CH3]", "bond_dissociation_enthalpy_ev": 3.917}
{"substituent": "ethynyl", "molecule": "C#CCCC(C)Br", "product": "C#CCC[CH]Br + [CH3]", "bond_dissociation_enthalpy_ev": 3.918}
{"substituent": "hydroxy", "molecule": "CC(Br)CCO", "product": "[CH3] + OCC[CH]Br", "bond_dissociation_enthalpy_ev": 3.919}
{"substituent": "methoxy", "molecule": "COCCC(C)Br", "product": "COCC[CH]Br + [CH3]", "bond_dissociation_enthalpy_ev": 3.920}
{"substituent": "chloro", "molecule": "CC(Br)CCCl", "product": "[CH3] + ClCC[CH]Br", "bond_dissociation_enthalpy_ev": 3.921}
{"substituent": "carbamoyl", "molecule": "CC(Br)CCC(N)=O", "product": "[CH3] + NC(=O)CC[CH]Br", "bond_dissociation_enthalpy_ev": 3.924}
{"substituent": "bromo", "molecule": "CC(Br)CCBr", "product": "[CH3] + Br[CH]CCBr", "bond_dissociation_enthalpy_ev": 3.924}
{"substituent": "cyano", "molecule": "CC(Br)CCC#N", "product": "[CH3] + N#CCC[CH]Br", "bond_dissociation_enthalpy_ev": 3.924}
{"substituent": "methylsulfonyl", "molecule": "CC(Br)CCS(C)(=O)=O", "product": "[CH3] + CS(=O)(=O)CC[CH]Br", "bond_dissociation_enthalpy_ev": 3.930}